# Isomers of C5H7N5O, computed (gas phase, 298.15 K, from a machine-learned potential, ±0.2 kcal/mol)

isomer              relative enthalpy (kcal/mol)
Cc1ncnnc1/C(N)=N\O  7.2
Cc1ncnnc1/C(N)=N/O  0.0